# Conformers of Cl[C@](Br)(Oc1cc[nH]n1)c1cncnn1, computed (isolated molecules, atoms numbered as in the SMILES, hydrogens last, ±0.1 kcal/mol)

conformer: shape, energy above the lowest (kcal/mol)
1: Cl1-C2-O4-C5 63°; C2-O4-C5-C6 -9°; Cl1-C2-C10-C11 136°, 0.00
2: Cl1-C2-O4-C5 -70°; C2-O4-C5-C6 178°; Cl1-C2-C10-C11 -22°, 0.89
3: Cl1-C2-O4-C5 -59°; C2-O4-C5-C6 155°; Cl1-C2-C10-C11 156°, 0.96
4: Cl1-C2-O4-C5 61°; C2-O4-C5-C6 178°; Cl1-C2-C10-C11 143°, 1.38
5: Cl1-C2-O4-C5 61°; C2-O4-C5-C6 180°; Cl1-C2-C10-C11 -50°, 1.61